## Calculated tautomers (isolated molecules, 298.15 K, machine-learned potential, ±0.5 kcal/mol)

tautomer A,tautomer B,ΔH (A to B) (kcal/mol),ΔG (A to B) (kcal/mol),B at equilibrium (%)
O=C(Br)Cc1ccc(C(F)(F)F)cc1,OC(Br)=Cc1ccc(C(F)(F)F)cc1,15.5,15.3,<1
O=C(Br)Cc1ccc([N+](=O)[O-])cc1,O=[N+]([O-])c1ccc(C=C(O)Br)cc1,14.9,14.8,<1
O=C(Br)Cc1cccs1,OC(Br)=Cc1cccs1,14.8,14.6,<1
O=C(Br)Cc1ccncc1,OC(Br)=Cc1ccncc1,15.3,15.2,<1
O=C(Br)Cc1ccncc1,O=C(Br)C=C1C=CNC=C1,7.3,7.5,<1
C#CCC(=O)C(=O)CC(N)=O,C#CCC(=O)C(=O)C=C(N)O,1.2,2.2,3
C#CCC(=O)C(=O)CC(N)=O,C#CCC(=O)C(=O)CC(=N)O,13.1,13.5,<1
C#CCC(=O)C(=O)CC(N)=O,C#CC=C(O)C(=O)C=C(N)O,0.8,2.4,2
C#CCC(=O)C(=O)CC(N)=O,C#CC=C(O)C(O)=CC(N)=O,-4.0,-2.6,99
C#CCC(=O)C(=O)Cc1ccco1,C#CCC(=O)C(O)=Cc1ccco1,-3.7,-2.8,>99
C#CCC(=O)C(=O)Cc1ccco1,C#CC=C(O)C(=O)Cc1ccco1,-1.4,-0.7,76
C#CCC(=O)C(=O)Cc1ccco1,C#CC=C(O)C(O)=Cc1ccco1,-0.2,0.9,17